**Proton affinities (calculated, gas phase, 298.15 K, ±0.6 kcal/mol)**

CCC(O)(NC(C)=O)OC:

ion formed,atom,proton affinity (kcal/mol)
CCC(O)(NC(C)=[OH+])OC,O,217.1

CC(C)c1ccc2cccc(N(C)C)c2c1:

ion formed,atom,proton affinity (kcal/mol)
CC(C)c1ccc2cccc([NH+](C)C)c2c1,N,228.6